# Reaction thermochemistry (computed, gas phase, 298.15 K, ±0.6 kcal/mol)

reaction	ΔH (kcal/mol)	Gibbs energy of reaction (kcal/mol)
COP(=O)(OC)C(C)C + chlorine, ClCl = COP(=O)(OC)C(C)CCl + hydrogen chloride, Cl	-28.1	-27.5
COP(=O)(OC)C(C)C + methane, C = ethane, CC + CCP(=O)(OC)OC	3.3	2.2
COP(=O)(OC)C(C)C + water, O = methanol, CO + COP(=O)(O)C(C)C	2.2	1.4
COP(=O)(OC)C(C)C + chlorine, ClCl = COP(=O)(OC)C(C)(C)Cl + hydrogen chloride, Cl	-29.5	-28.1
O=C(O)CCC(F)S + methane, C = CCCC(=O)O + FCS	7.5	5.2
O=C(O)CCC(F)S + methane, C = acetic acid, CC(=O)O + CCC(F)S	2.7	0.1
O=C(O)CCC(F)S + methylamine, CN = CNC(=O)CCC(F)S + water, O	-6.7	-6.3
O=C(O)CCC(F)S + chlorine, ClCl = O=C(O)CCC(F)(S)Cl + hydrogen chloride, Cl	-27.8	-27.1
O=C(O)CCC(F)S = CCC(F)S + carbon dioxide, O=C=O	-6.4	-17.0
O=C(O)CCC(F)S + chlorine, ClCl = O=C(O)CC(Cl)C(F)S + hydrogen chloride, Cl	-27.7	-26.7
O=C(O)CCC(F)S + methanol, CO = COC(=O)CCC(F)S + water, O	-5.0	-3.7
COC(=O)CC1CC1 + hydrogen, [H][H] = COC(=O)CC(C)C	-38.5	-30.3
COC(=O)CC1CC1 + chlorine, ClCl = COC(=O)CC1(Cl)CC1 + hydrogen chloride, Cl	-29.0	-28.1
COC(=O)CC1CC1 + chlorine, ClCl = COC(=O)C(Cl)C1CC1 + hydrogen chloride, Cl	-26.9	-26.3
COC(=O)CC1CC1 + methane, C = ethylcyclopropane, CCC1CC1 + methyl formate, COC=O	9.1	7.4
COC(=O)CC1CC1 + water, O = methanol, CO + carboxymethylcyclopropane, O=C(O)CC1CC1	4.8	3.6
COC(=O)CC1CC1 + methane, C = methylcyclopropane, CC1CC1 + methyl acetate, COC(C)=O	2.2	-0.2
COC(=O)CC1CC1 + hydrogen, [H][H] = CCCCC(=O)OC	-36.9	-29.0
c1nc2c([nH]1)CCC2 + chlorine, ClCl = ClC1CCc2[nH]cnc21 + hydrogen chloride, Cl	-31.0	-30.4
c1nc2c([nH]1)CCC2 + chlorine, ClCl = ClC1CCc2nc[nH]c21 + hydrogen chloride, Cl	-31.3	-30.8
c1nc2c([nH]1)CCC2 + chlorine, ClCl = Clc1nc2c([nH]1)CCC2 + hydrogen chloride, Cl	-27.9	-27.5
c1nc2c([nH]1)CCC2 + nitric acid, O[N+](=O)[O-] = O=[N+]([O-])c1nc2c([nH]1)CCC2 + water, O	-28.3	-26.8